Reaction energies (computed, gas phase, 298.15 K, ±0.5 to 1.1 kcal/mol):

reaction	reaction enthalpy (kcal/mol)	Gibbs energy of reaction (kcal/mol)	log10 K
CC(=O)OC(C)C[Si](C)(C)C + dimethyl ether (COC) → COCC(C[Si](C)(C)C)OC(C)=O + methane (C)	-4.8	-2.6	1.9
CC(=O)OCC[Si](C)(C)C + CCOC → COCC(C[Si](C)(C)C)OC(C)=O + methane (C)	-5.6	-2.5	1.8
acetic acid (CC(=O)O) + COCC(O)C[Si](C)(C)C → COCC(C[Si](C)(C)C)OC(C)=O + water (O)	-1.7	0.3	-0.2
COCC(OC(C)=O)C(Cl)[Si](C)(C)C + hydrogen chloride (Cl) → COCC(C[Si](C)(C)C)OC(C)=O + chlorine (ClCl)	28.3	28.2	-20.7
COCC(OC(=O)CCl)C(F)(F)F + hydrogen chloride (Cl) → COCC(OC(C)=O)C(F)(F)F + chlorine (ClCl)	21.7	21.1	-15.4
ethane (CC) + COCC(OC=O)C(F)(F)F → COCC(OC(C)=O)C(F)(F)F + methane (C)	-10.8	-10.5	7.7
acetic acid (CC(=O)O) + COCC(O)C(F)(F)F → COCC(OC(C)=O)C(F)(F)F + water (O)	-0.9	0.7	-0.5
CC(F)(F)F + COCCOC(C)=O → COCC(OC(C)=O)C(F)(F)F + methane (C)	0.7	2.8	-2.0
CC(=O)OC(CC#N)CCOCCl + hydrogen chloride (Cl) → COCCC(CC#N)OC(C)=O + chlorine (ClCl)	32.2	30.7	-22.5
COCCC(CC(N)=O)OC(C)=O → COCCC(CC#N)OC(C)=O + water (O)	18.1	6.3	-4.6
acetic acid (CC(=O)O) + COCCC(O)CC#N → COCCC(CC#N)OC(C)=O + water (O)	-1.9	-0.8	0.6
COC(Cl)CC(CC#N)OC(C)=O + hydrogen chloride (Cl) → COCCC(CC#N)OC(C)=O + chlorine (ClCl)	33.3	32.8	-24.1
CC(=O)OC(CCOCCl)c1cccs1 + hydrogen chloride (Cl) → COCCC(OC(C)=O)c1cccs1 + chlorine (ClCl)	31.8	30.8	-22.6
COCCCOC(C)=O + 2-methylthiophene (Cc1cccs1) → COCCC(OC(C)=O)c1cccs1 + methane (C)	-4.7	-1.7	1.3
acetic acid (CC(=O)O) + COCCC(O)c1cccs1 → COCCC(OC(C)=O)c1cccs1 + water (O)	-1.7	-1.1	0.8
COC(Cl)CC(OC(C)=O)c1cccs1 + hydrogen chloride (Cl) → COCCC(OC(C)=O)c1cccs1 + chlorine (ClCl)	34.7	33.7	-24.7
CC(=O)OC(S)CCOCCl + hydrogen chloride (Cl) → COCCC(S)OC(C)=O + chlorine (ClCl)	34.0	32.5	-23.8
CC(=O)OCS + CCCOC → COCCC(S)OC(C)=O + methane (C)	-5.6	-3.4	2.5
CCC(S)OC(C)=O + dimethyl ether (COC) → COCCC(S)OC(C)=O + methane (C)	-5.6	-3.8	2.8
acetic acid (CC(=O)O) + COCCC(O)S → COCCC(S)OC(C)=O + water (O)	-0.6	0.4	-0.3
COc1ccc(C(CC(F)(F)F)OC(C)=O)c(Cl)c1 + hydrogen chloride (Cl) → COc1ccc(C(CC(F)(F)F)OC(C)=O)cc1 + chlorine (ClCl)	29.1	28.1	-20.6
acetic acid (CC(=O)O) + COc1ccc(C(O)CC(F)(F)F)cc1 → COc1ccc(C(CC(F)(F)F)OC(C)=O)cc1 + water (O)	-2.9	-1.5	1.1
COc1ccc(C(OC(C)=O)C(Cl)C(F)(F)F)cc1 + hydrogen chloride (Cl) → COc1ccc(C(CC(F)(F)F)OC(C)=O)cc1 + chlorine (ClCl)	23.1	22.1	-16.2
COc1ccc(C(CC(F)(F)F)OC(C)=O)cc1[N+](=O)[O-] + water (O) → COc1ccc(C(CC(F)(F)F)OC(C)=O)cc1 + nitric acid (O[N+](=O)[O-])	24.4	22.8	-16.7
COc1ccc(C(OC(C)=O)C(Cl)[N+](=O)[O-])cc1 + hydrogen chloride (Cl) → COc1ccc(C(C[N+](=O)[O-])OC(C)=O)cc1 + chlorine (ClCl)	24.3	23.4	-17.1
COc1ccc(C(CN)OC(C)=O)cc1 + 2 water (O) → COc1ccc(C(C[N+](=O)[O-])OC(C)=O)cc1 + 3 hydrogen ([H][H])	104.2	100.9	-74.0
COc1ccc(C(C[N+](=O)[O-])OC(C)=O)c([N+](=O)[O-])c1 + water (O) → COc1ccc(C(C[N+](=O)[O-])OC(C)=O)cc1 + nitric acid (O[N+](=O)[O-])	27.0	24.4	-17.9
COc1ccc(C(C)OC(C)=O)cc1 + nitromethane (C[N+](=O)[O-]) → COc1ccc(C(C[N+](=O)[O-])OC(C)=O)cc1 + methane (C)	-3.0	-0.3	0.2
CCC(C)C + CSCOC(C)=O → CSC(CC(C)C)OC(C)=O + methane (C)	-7.4	-4.9	3.6
CC(=O)OC(CC(C)C)S(C)=O + water (O) → CSC(CC(C)C)OC(C)=O + hydrogen peroxide (OO)	49.9	48.2	-35.3
CSC(CC(C)CCl)OC(C)=O + hydrogen chloride (Cl) → CSC(CC(C)C)OC(C)=O + chlorine (ClCl)	28.4	27.4	-20.1
acetic acid (CC(=O)O) + CSC(O)CC(C)C → CSC(CC(C)C)OC(C)=O + water (O)	-2.3	-0.7	0.5
CC(=O)OC(C[SiH3])S(C)=O + water (O) → CSC(C[SiH3])OC(C)=O + hydrogen peroxide (OO)	50.4	48.8	-35.8
acetic acid (CC(=O)O) + CSC(O)C[SiH3] → CSC(C[SiH3])OC(C)=O + water (O)	-1.4	-0.8	0.6
CC[SiH3] + CSCOC(C)=O → CSC(C[SiH3])OC(C)=O + methane (C)	-7.0	-4.8	3.5
CSC(OC(C)=O)C([SiH3])Cl + hydrogen chloride (Cl) → CSC(C[SiH3])OC(C)=O + chlorine (ClCl)	26.4	25.5	-18.7
propene (C=CC) + CCC(C)C → C=CC(C)(C)CC + methane (C)	-4.3	-1.7	1.2
CCC(C)(C)C(C)O → C=CC(C)(C)CC + water (O)	10.7	-0.6	0.5
CCC(C)(C)CCBr → C=CC(C)(C)CC + hydrogen bromide (Br)	16.3	5.7	-4.2
CCC(C)(C)CCCl → C=CC(C)(C)CC + hydrogen chloride (Cl)	13.9	3.5	-2.6
CCC(C)(C)CCCO → C=CCC(C)(C)CC + water (O)	7.5	-3.6	2.6
CCC(C)(C)CC(C)Br → C=CCC(C)(C)CC + hydrogen bromide (Br)	17.2	5.7	-4.2
CCC(C)(C)CC(Br)CBr → C=CCC(C)(C)CC + bromine (BrBr)	27.7	16.0	-11.7
CCC(C)(C)CC(C)Cl → C=CCC(C)(C)CC + hydrogen chloride (Cl)	15.5	4.3	-3.2
CCC(C)(C)C(N)=O → CCC(C)(C)C#N + water (O)	15.8	4.6	-3.4
ethane (CC) + CCC(C)C#N → CCC(C)(C)C#N + methane (C)	-4.5	-3.2	2.4
CC(C)(C#N)CCCl + hydrogen chloride (Cl) → CCC(C)(C)C#N + chlorine (ClCl)	27.3	27.1	-19.8
CC(Cl)C(C)(C)C#N + hydrogen chloride (Cl) → CCC(C)(C)C#N + chlorine (ClCl)	29.6	28.7	-21.1